Enthalpies of isomers (calculated, gas phase, 298.15 K):

**C5H7NO3S (±0.8 kJ/mol)**

isomer,ΔH relative to the lowest isomer listed (kJ/mol)
C[S@](=O)[C@@H]1C=C([N+](=O)[O-])C1,0.0
C[S@](=O)[C@H]1C=C([N+](=O)[O-])C1,1.3

**C6H11ClN2O2 (±0.9 kJ/mol)**

isomer,ΔH relative to the lowest isomer listed (kJ/mol)
CC(=O)NN[C@H]1OCC[C@@H]1Cl,0.0
CC(=O)NN[C@H]1OCC[C@H]1Cl,4.9

**C12H9FO (±3 kJ/mol)**

isomer,ΔH relative to the lowest isomer listed (kJ/mol)
CC(=O)c1ccc2cccc(F)c2c1,0.0
C=Cc1ccc(-c2ccc(F)cc2)o1,122.0

**C18H22N2O4 (±4 kJ/mol)**

isomer,ΔH relative to the lowest isomer listed (kJ/mol)
CC(=O)Nc1c(C(=O)O)cc2c(c1C)CC[C@H]2/N=C/[C@@H]1CCOC1,0.0
C=Cc1ccc([C@H](O)c2cc(OCCC(=O)O)cc(C(C)C)n2)[nH]1,57.5
COc1ccc(C(=O)NC2CCCCC2)c([C@H](O)c2cocn2)c1,64.8
COC(=O)c1cccc2onc([C@H](O)[C@H]3C[C@H]4CCNC[C@@H]4C3)c12,152.2
CC(C)(C)c1nc(Oc2ccccc2CO[C@]23C[C@H]2CCO3)no1,318.3
CCOc1ccc2c(C(=O)CC)cccc2c1[C@H](C[N+](=O)[O-])NC,345.2